Conformers, calculated (isolated molecules, atoms numbered as in the SMILES, hydrogens last, ±0.004 eV)

**OB(O)CO[C@H]1CCC[C@@H]2CCC[C@H]2C1**

conformer,shape,ΔE (eV)
1,H16-O1-B2-O3 0°; O1-B2-O3-H17 -180°; O1-B2-C4-O5 179°; B2-C4-O5-C6 179°; C4-O5-C6-C7 78°; hydrogen bond O3-H···O5 2.13 Å,0.000
2,H16-O1-B2-O3 0°; O1-B2-O3-H17 180°; O1-B2-C4-O5 -178°; B2-C4-O5-C6 -173°; C4-O5-C6-C7 -55°; hydrogen bond O3-H···O5 2.11 Å,0.047
3,H16-O1-B2-O3 -180°; O1-B2-O3-H17 0°; O1-B2-C4-O5 0°; B2-C4-O5-C6 -176°; C4-O5-C6-C7 -56°; hydrogen bond O1-H···O5 2.11 Å,0.062
4,H16-O1-B2-O3 -180°; O1-B2-O3-H17 -180°; O1-B2-C4-O5 2°; B2-C4-O5-C6 -171°; C4-O5-C6-C7 169°; hydrogen bond O1-H···O5 2.12 Å,0.084
5,H16-O1-B2-O3 177°; O1-B2-O3-H17 179°; O1-B2-C4-O5 -11°; B2-C4-O5-C6 -84°; C4-O5-C6-C7 154°; hydrogen bond O1-H···O5 2.21 Å,0.239

**OB(O)CO[C@H]1CCC[C@@H]2CCC[C@@H]2C1**

conformer,shape,ΔE (eV)
1,H16-O1-B2-O3 0°; O1-B2-O3-H17 -180°; O1-B2-C4-O5 -178°; B2-C4-O5-C6 -171°; C4-O5-C6-C7 170°; hydrogen bond O3-H···O5 2.12 Å,0.000
2,H16-O1-B2-O3 0°; O1-B2-O3-H17 180°; O1-B2-C4-O5 -180°; B2-C4-O5-C6 -179°; C4-O5-C6-C7 155°; hydrogen bond O3-H···O5 2.13 Å,0.050
3,H16-O1-B2-O3 -180°; O1-B2-O3-H17 -180°; O1-B2-C4-O5 -179°; B2-C4-O5-C6 -173°; C4-O5-C6-C7 165°; hydrogen bond O3-H···O5 2.12 Å,0.050
4,H16-O1-B2-O3 180°; O1-B2-O3-H17 -180°; O1-B2-C4-O5 3°; B2-C4-O5-C6 -171°; C4-O5-C6-C7 167°; hydrogen bond O1-H···O5 2.12 Å,0.052
5,H16-O1-B2-O3 -179°; O1-B2-O3-H17 -180°; O1-B2-C4-O5 -177°; B2-C4-O5-C6 -170°; C4-O5-C6-C7 171°; hydrogen bond O3-H···O5 2.12 Å,0.108

**CN[C@H](NC(C)=O)c1nc(OC(=O)c2cc(CF)cs2)c(C)[nH]1**

conformer,shape,ΔE (eV)
1,C1-N2-C3-N4 -150°; N2-C3-N4-C5 163°; C3-N4-C5-C6 -172°; N2-C3-C8-N9 5°; N9-C10-O11-C12 -84°; hydrogen bond N23-H···O7 1.98 Å,0.000
2,C1-N2-C3-N4 -175°; N2-C3-N4-C5 -59°; C3-N4-C5-C6 171°; N2-C3-C8-N9 -110°; N9-C10-O11-C12 119°; hydrogen bond N23-H···O7 1.97 Å,0.082
3,C1-N2-C3-N4 -52°; N2-C3-N4-C5 161°; C3-N4-C5-C6 -179°; N2-C3-C8-N9 20°; N9-C10-O11-C12 -117°; hydrogen bond N23-H···O7 2.11 Å,0.099
4,C1-N2-C3-N4 -67°; N2-C3-N4-C5 -64°; C3-N4-C5-C6 -158°; N2-C3-C8-N9 164°; N9-C10-O11-C12 -71°; hydrogen bond N2-H···O7 2.14 Å,0.117
5,C1-N2-C3-N4 -176°; N2-C3-N4-C5 162°; C3-N4-C5-C6 179°; N2-C3-C8-N9 15°; N9-C10-O11-C12 -83°; hydrogen bond N23-H···O7 2.11 Å,0.166